# Calculated bonds broken and formed (isolated molecules, 298.15 K, bond dissociation enthalpies in kcal/mol, ±0.4 kcal/mol)

FC=CCF + OO → OC(F)=CCF + O; broken C-H in FC=CCF 112.9, O-O in OO 50.1; formed C-O in OC(F)=CCF 116.8, H-O in O 118.6; ΔH 163.0 - 235.4 = -72.4 kcal/mol